## Isomers (computed, gas phase, 298.15 K)

### C9H8O4 (±2 kJ/mol)

| isomer | enthalpy above the lowest of these (kJ/mol) |
| --- | --- |
| CC(=O)Oc1ccc(C(=O)O)cc1 | 0.0 |
| COC(=O)OC(=O)c1ccccc1 | 46.7 |
| O=CCOC(=O)c1cccc(O)c1 | 101.8 |
| O=CC(=O)/C=C/[C@H](O)c1ccco1 | 285.8 |
| O=C(CC(=O)[C@H]1CO1)c1ccco1 | 299.7 |
| C#Cc1cc(CO)c(C(=O)OC)o1 | 314.5 |

### C14H17NO3 (±1.2 kJ/mol)

| isomer | enthalpy above the lowest of these (kJ/mol) |
| --- | --- |
| C=C[C@H](OC/C=C/c1ccc(N)cc1)C(=O)OC | 0.0 |
| C=C[C@H](OC/C=C\c1ccc(N)cc1)C(=O)OC | 8.2 |

### C15H27N (±1.1 kJ/mol)

| isomer | enthalpy above the lowest of these (kJ/mol) |
| --- | --- |
| CN[C@H]1CCC[C@H]2C[C@@H]3CCCC[C@@H]3C[C@@H]21 | 0.0 |
| CN[C@H]1CCC[C@H]2C[C@@H]3CCCC[C@H]3C[C@@H]21 | 13.2 |
| CN[C@H]1CCC[C@H]2C[C@H]3CCCC[C@@H]3C[C@H]21 | 13.8 |
| CN[C@H]1CCC[C@H]2C[C@H]3CCCC[C@H]3C[C@H]21 | 43.0 |

### C4H5NO4 (±0.8 kJ/mol)

| isomer | enthalpy above the lowest of these (kJ/mol) |
| --- | --- |
| O=C[C@H](O)/C=C/[N+](=O)[O-] | 0.0 |
| O=C[C@H](O)/C=C\[N+](=O)[O-] | 3.6 |

### C6H9NO2 (±0.8 kJ/mol)

| isomer | enthalpy above the lowest of these (kJ/mol) |
| --- | --- |
| N[C@H]1C[C@@H]1/C=C/C(=O)O | 0.0 |
| N[C@H]1C[C@H]1/C=C/C(=O)O | 2.6 |
| N[C@H]1C[C@H]1/C=C\C(=O)O | 6.7 |
| N[C@H]1C[C@@H]1/C=C\C(=O)O | 7.5 |

### C14H16N2 (±3 kJ/mol)

| isomer | enthalpy above the lowest of these (kJ/mol) |
| --- | --- |
| CN(C)c1ccncc1Cc1ccccc1 | 0.0 |
| CN(C)c1cnccc1Cc1ccccc1 | 5.5 |